## Reaction enthalpies from bond strengths (calculated, gas phase, 298.15 K, bond dissociation enthalpies in kcal/mol, ±0.5 kcal/mol)

c1cc(C2CCC(C3CCC3)CC2)ccn1 + Cl -> ClC1CCC(C2CCC2)CC1 + c1ccncc1
Broken: C-C in c1cc(C2CCC(C3CCC3)CC2)ccn1 102.3, Cl-H in Cl 103.0
Formed: C-Cl in ClC1CCC(C2CCC2)CC1 86.4, C-H in c1ccncc1 111.9
ΔH = 205.3 - 198.3 = 7.0 kcal/mol

N#Cn1cncn1 + ClCl -> N#Cn1ncnc1Cl + Cl
Broken: C-H in N#Cn1cncn1 120.1, Cl-Cl in ClCl 57.8
Formed: C-Cl in N#Cn1ncnc1Cl 99.7, H-Cl in Cl 103.0
ΔH = 177.9 - 202.7 = -24.8 kcal/mol

NC(=O)C1COC(N)C1 + ClCl -> Cl + NC(=O)C1CC(N)OC1Cl
Broken: H-C in NC(=O)C1COC(N)C1 93.1, Cl-Cl in ClCl 57.8
Formed: H-Cl in Cl 103.0, C-Cl in NC(=O)C1CC(N)OC1Cl 83.0
ΔH = 150.9 - 186.0 = -35.1 kcal/mol

CC(O)COP(=O)(O)O + CCl -> CO + CC(Cl)COP(=O)(O)O
Broken: O-C in CC(O)COP(=O)(O)O 100.7, C-Cl in CCl 83.6
Formed: O-C in CO 91.8, C-Cl in CC(Cl)COP(=O)(O)O 85.5
ΔH = 184.3 - 177.3 = 7.0 kcal/mol